**Computed conformers (gas phase, atoms numbered as in the SMILES, hydrogens last, from a machine-learned potential, ±0.4 kJ/mol)**

C[C@](N)(C#N)C[C@H]1CO1:

conformer	shape	ΔE (kJ/mol)
1	C1-C2-N3-H13 -57°; C1-C2-C6-C7 62°; C2-C6-C7-C8 -151°	0.0
2	C1-C2-N3-H13 -59°; C1-C2-C6-C7 179°; C2-C6-C7-C8 95°	2.4
3	C1-C2-N3-H13 -61°; C1-C2-C6-C7 60°; C2-C6-C7-C8 91°	3.7
4	C1-C2-N3-H13 -57°; C1-C2-C6-C7 -58°; C2-C6-C7-C8 100°	5.7
5	C1-C2-N3-H13 59°; C1-C2-C6-C7 57°; C2-C6-C7-C8 -152°	7.8

C[C@](N)(C#N)C[C@@H]1CO1:

conformer	shape	ΔE (kJ/mol)
1	C1-C2-N3-H13 -69°; C1-C2-C6-C7 172°; C2-C6-C7-C8 141°; hydrogen bond N3-H···O9 2.21 Å	0.0
2	C1-C2-N3-H13 -172°; C1-C2-C6-C7 -55°; C2-C6-C7-C8 155°	4.0
3	C1-C2-N3-H13 -54°; C1-C2-C6-C7 -178°; C2-C6-C7-C8 -90°	6.1
4	C1-C2-N3-H13 172°; C1-C2-C6-C7 179°; C2-C6-C7-C8 147°	8.4
5	C1-C2-N3-H13 -58°; C1-C2-C6-C7 -60°; C2-C6-C7-C8 -95°	11.8